Geometry, calculated (gas phase, Å, at the energy minimum)

25
C11H11FN2
C -2.823 -1.323 0.287
H 1.315 -1.033 0.799
H 2.944 -0.455 0.442
H -0.263 2.117 -0.035
H -3.666 -1.641 0.884
H 1.765 2.947 -0.360
F 4.120 3.356 0.437
C -2.590 -1.920 -0.952
N 1.423 0.936 0.146
C -0.653 -0.526 -1.265
C -3.467 -2.952 -1.424
C 3.442 2.203 0.618
C 0.024 1.185 0.458
C 1.985 -0.181 0.877
H 2.134 0.056 1.939
C -0.877 0.077 -0.027
C -1.500 -1.520 -1.729
C 2.206 2.090 0.132
H -0.129 1.333 1.536
H -2.139 0.124 1.707
H 0.199 -0.216 -1.854
N -4.176 -3.787 -1.802
H -1.326 -1.990 -2.686
C -1.963 -0.333 0.742
H 4.017 1.452 1.133
SMILES: CN(/C=C/F)Cc1ccc(C#N)cc1

25
C11H11FN2
C -2.984 2.278 2.184
C 1.794 -1.926 -0.114
H -2.769 -0.363 1.892
C 0.407 -0.470 -1.540
C -0.517 0.245 -0.582
C -1.350 2.315 0.362
C 2.509 0.310 -0.564
C -1.327 -0.471 0.303
C -2.147 1.587 1.246
H 0.617 0.182 -2.389
H -0.063 -1.372 -1.919
H 2.575 1.000 -1.404
C -2.138 0.192 1.213
H 3.513 -0.031 -0.324
H -1.331 -1.550 0.269
H 2.662 -1.921 0.531
N 1.695 -0.828 -0.953
H 0.069 2.204 -1.233
F -0.077 -3.252 -0.729
N -3.657 2.840 2.941
C -0.543 1.639 -0.542
H -1.369 3.394 0.388
H 1.283 -3.830 0.671
H 2.104 0.853 0.298
C 1.046 -3.026 -0.004
SMILES: CN(/C=C\F)Cc1ccc(C#N)cc1

24
C10H11F2N
H -0.163 2.001 0.628
H 1.828 -1.246 -1.319
H 3.717 -1.049 0.292
C -0.479 0.188 -1.389
H -0.135 -0.278 -2.313
C 1.726 1.436 1.458
C -1.157 -2.043 -0.657
H -0.902 1.155 -1.641
F 3.817 0.673 2.208
C -2.427 -0.160 0.082
H -0.443 -2.170 0.164
N -1.548 -0.660 -0.863
H -0.700 -2.420 -1.571
C 0.691 0.351 -0.447
C 1.793 -0.498 -0.537
H -2.936 -0.914 0.667
H -3.556 1.320 1.103
C 2.796 0.568 1.340
F -2.323 2.189 -0.264
C 2.857 -0.399 0.354
C 0.674 1.322 0.557
H -2.042 -2.641 -0.449
H 1.727 2.185 2.236
C -2.814 1.088 0.359
SMILES: CN(/C=C\F)Cc1ccc(F)cc1

21
C8H10FNO
H -2.433 0.426 -0.800
C -1.893 0.767 0.073
H 2.908 -0.166 -0.668
C 0.775 -0.502 -0.900
C 2.064 -2.226 -0.295
C 0.107 0.781 -1.256
H 0.283 -3.570 -0.228
H 0.379 0.876 1.594
O -0.028 -1.594 -0.752
C 0.774 -2.628 -0.384
H -0.475 2.434 1.602
N -0.673 1.387 -0.181
H -0.561 0.628 -2.105
H 2.905 -2.839 -0.027
H 0.876 1.491 -1.558
H 1.013 2.249 0.667
C 2.064 -0.833 -0.630
H -2.040 0.877 2.231
C -2.453 0.610 1.272
F -3.696 0.085 1.359
C 0.103 1.746 0.986
SMILES: CN(/C=C/F)Cc1ccco1

21
C8H10FNO
H -0.725 -1.233 -2.004
H 0.112 0.320 2.147
H 0.582 2.013 1.948
C -2.880 -0.236 0.249
N 1.325 0.776 0.450
C -2.580 -1.135 -0.719
H 0.763 1.165 -1.516
C -1.296 -0.756 -1.227
C 0.317 1.184 -0.527
O -1.880 0.675 0.383
H -3.194 -1.959 -1.033
H 0.044 2.213 -0.296
C 2.019 -0.404 0.233
H 2.510 -0.804 1.109
H -3.725 -0.106 0.899
C 2.237 -1.107 -0.880
C 0.922 0.986 1.832
H 2.849 -1.992 -0.902
C -0.915 0.345 -0.530
F 1.737 -0.778 -2.097
H 1.780 0.833 2.483
SMILES: CN(/C=C\F)Cc1ccco1

21
C8H10FNS
N 1.052 1.030 -0.628
H -0.644 2.173 -0.325
C -0.392 1.201 -0.752
H -3.275 -2.527 -0.202
H 3.063 -0.144 0.960
S -1.240 -0.154 1.575
C -2.303 -1.487 1.419
C 2.558 0.760 1.255
F 3.042 1.288 2.401
H -2.113 -0.821 -1.844
H 2.630 -0.129 -1.323
C 1.552 -0.207 -1.187
H 1.089 -0.370 -2.158
C -1.215 0.112 -0.125
H 1.163 2.290 1.048
H -0.639 1.234 -1.813
C -1.994 -0.809 -0.770
C -2.623 -1.728 0.114
H 1.339 -1.075 -0.549
C 1.576 1.390 0.610
H -2.626 -2.026 2.294
SMILES: CN(/C=C/F)Cc1cccs1